Bond dissociation enthalpies (computed, isolated molecules, 298.15 K, machine-learned potential, ±2 kJ/mol)

C#CC=COC(C=C)[N+](=O)[O-]:

bond	radicals formed	bond dissociation enthalpy (kJ/mol)
C-C	[C]#C + [CH]=COC(C=C)[N+](=O)[O-]	585
C-O	[CH]=CC#C + C=CC([O])[N+](=O)[O-]	430
C-O	C#CC=C[O] + C=C[CH][N+](=O)[O-]	175
C-C	C#CC=CO[CH][N+](=O)[O-] + vinyl radical, [CH]=C	407
C-H	[C]#CC=COC(C=C)[N+](=O)[O-] + hydrogen atom, [H]	539
C-H	C#C[C]=COC(C=C)[N+](=O)[O-] + hydrogen atom, [H]	427
C-H	C#CC=[C]OC(C=C)[N+](=O)[O-] + hydrogen atom, [H]	469
C-H	C#CC=CO[C](C=C)[N+](=O)[O-] + hydrogen atom, [H]	350
C-H	C#CC=COC([C]=C)[N+](=O)[O-] + hydrogen atom, [H]	467
C-H	[CH]=CC(OC=CC#C)[N+](=O)[O-] + hydrogen atom, [H]	469
C-N	C#CC=CO[CH]C=C + O=[N+][O-]	181

C#CCC(C=C)OC=COC(C)=O:

bond	radicals formed	bond dissociation enthalpy (kJ/mol)
C-C	[C]#C + [CH2]C(C=C)OC=COC(C)=O	527
C-C	C#C[CH2] + C=C[CH]OC=COC(C)=O	265
C-C	C#CC[CH]OC=COC(C)=O + vinyl radical, [CH]=C	412
C-O	C#CC[CH]C=C + CC(=O)OC=C[O]	194
C-O	C#CCC([O])C=C + [CH]=COC(C)=O	421
C-O	[CH]=COC(C=C)CC#C + CC([O])=O	410
C-O	C#CCC(C=C)OC=C[O] + acetyl radical, C[C]=O	283
C-C	C#CCC(C=C)OC=CO[C]=O + methyl radical, [CH3]	400
C-H	[C]#CCC(C=C)OC=COC(C)=O + hydrogen atom, [H]	559
C-H	C#C[CH]C(C=C)OC=COC(C)=O + hydrogen atom, [H]	379
C-H	C#CC[C](C=C)OC=COC(C)=O + hydrogen atom, [H]	354
C-H	C#CCC([C]=C)OC=COC(C)=O + hydrogen atom, [H]	461
C-H	[CH]=CC(CC#C)OC=COC(C)=O + hydrogen atom, [H]	468
C-H	C#CCC(C=C)O[C]=COC(C)=O + hydrogen atom, [H]	460
C-H	C#CCC(C=C)OC=[C]OC(C)=O + hydrogen atom, [H]	476
C-H	C#CCC(C=C)OC=COC([CH2])=O + hydrogen atom, [H]	411

C=CC(Br)OC=CN(C)C:

bond	radicals formed	bond dissociation enthalpy (kJ/mol)
C-C	vinyl radical, [CH]=C + CN(C)C=CO[CH]Br	414
C-Br	C=C[CH]OC=CN(C)C + bromine atom, [Br]	231
C-O	C=C[CH]Br + CN(C)C=C[O]	152
C-O	C=CC([O])Br + [CH]=CN(C)C	409
C-N	[CH]=COC(Br)C=C + C[N]C	396
C-N	C=CC(Br)OC=C[N]C + methyl radical, [CH3]	269
C-H	[CH]=CC(Br)OC=CN(C)C + hydrogen atom, [H]	470
C-H	C=[C]C(Br)OC=CN(C)C + hydrogen atom, [H]	456
C-H	C=C[C](Br)OC=CN(C)C + hydrogen atom, [H]	359
C-H	C=CC(Br)O[C]=CN(C)C + hydrogen atom, [H]	460
C-H	C=CC(Br)OC=[C]N(C)C + hydrogen atom, [H]	438
C-H	[CH2]N(C)C=COC(Br)C=C + hydrogen atom, [H]	384